Calculated positions (Å) and forces (eV/Å, ±0.009), one bond to hydrogen stretched or pressed. Atoms in the order of the SMILES, hydrogens last

molecule	bond	relaxed length (Å)	length (Å)	force on H, away from its neighbour (eV/Å)	energy above the relaxed shape (eV)
C=C(/C=C/C(=O)O)C1CC1	C1–H12	1.080	1.189	-2.821	0.168

# C=C(/C=C/C(=O)O)C1CC1

atom x y z Fx Fy Fz
C1 2.163 -0.390 0.951 1.778 1.865 0.350
C2 1.036 -0.161 0.261 0.061 0.127 -0.002
C3 0.084 -1.251 0.074 0.000 -0.007 0.001
C4 -1.099 -1.134 -0.545 0.019 -0.011 0.019
C5 -1.980 -2.308 -0.674 -0.010 0.011 0.002
O6 -1.743 -3.424 -0.283 0.013 -0.010 0.009
O7 -3.135 -1.990 -1.300 0.016 0.039 -0.008
C8 0.705 1.162 -0.331 -0.017 0.011 0.014
C9 1.235 2.435 0.255 -0.015 0.004 0.002
C10 -0.221 2.093 0.413 0.005 0.013 -0.042
H11 2.362 -1.364 1.375 0.082 0.031 0.033
H12 2.976 0.462 1.116 -1.921 -2.029 -0.386
H13 0.355 -2.224 0.466 0.003 -0.009 0.002
H14 -1.451 -0.198 -0.952 -0.003 0.008 -0.008
H15 -3.648 -2.806 -1.341 -0.013 -0.031 0.001
H16 0.578 1.150 -1.406 0.000 -0.001 -0.007
H17 1.855 2.368 1.134 0.002 0.002 0.001
H18 1.498 3.228 -0.428 0.001 0.003 -0.005
H19 -0.945 2.654 -0.158 0.002 -0.008 0.007
H20 -0.550 1.773 1.389 -0.003 -0.006 0.021